**Isomers of C10H20O3 (calculated, gas phase, 298.15 K, machine-learned potential, ±1 kJ/mol)**

| isomer | enthalpy above the lowest of these (kJ/mol) |
| --- | --- |
| CC(C)[C@@]1(O)CCC[C@@H]1COCO | 0.0 |
| CC(C)[C@@]1(O)CCC[C@H]1COCO | 7.5 |